Computed deprotonation enthalpies (isolated molecules, 298.15 K, ±2 kJ/mol):

**O=C(CCl)C(O)O**

ion formed: atom, deprotonation enthalpy (kJ/mol)
O=C([CH-]Cl)C(O)O: C, 1428.7
O=C(CCl)C([O-])O: O, 1446.9
O=C(CCl)[C-](O)O: C, 1485.6

**CNc1cccc(CN)c1**

C[N-]c1cccc(CN)c1: N, 1516.6
CNc1cccc(C[NH-])c1: N, 1643.4

**CN(CC1CC1)C(=O)CN**

CN(CC1CC1)C(=O)[CH-]N: C, 1562.4
CN(CC1CC1)C(=O)C[NH-]: N, 1622.1

**COC(=O)c1nc2ccc(SC)cc2[nH]1**

COC(=O)c1nc2ccc(SC)cc2[n-]1: N, 1394.3

**CC(C)c1c[nH]c(C(=O)O)n1**

CC(C)c1c[n-]c(C(=O)O)n1: N, 1401.3
CC(C)c1c[nH]c(C(=O)[O-])n1: O, 1415.1

**CC(C)c1cccc(NC(=O)CC(=O)O)c1**

CC(C)c1cccc(NC(=O)CC(=O)[O-])c1: O, 1361.3
CC(C)c1cccc([N-]C(=O)CC(=O)O)c1: N, 1384.0
CC(C)c1cccc(NC(=O)[CH-]C(=O)O)c1: C, 1398.2

**CC(=O)Nc1ncccc1N**

CC(=O)[N-]c1ncccc1N: N, 1455.4
CC(=O)Nc1ncccc1[NH-]: N, 1471.6
[CH2-]C(=O)Nc1ncccc1N: C, 1517.4

**NCc1cc(C=O)ccn1**

[NH-]Cc1cc(C=O)ccn1: N, 1588.1

**CN(C)CCC(Br)C=O**

CN(C)CC[C-](Br)C=O: C, 1483.5

**CC(=O)COC(=O)C=Cc1ccc(Cl)cc1**

CC(=O)[CH-]OC(=O)C=Cc1ccc(Cl)cc1: C, 1483.8
[CH2-]C(=O)COC(=O)C=Cc1ccc(Cl)cc1: C, 1502.8